# Bridge cut from copper, Cu46, calculated

Root-mean-square spreads of the atoms along three axes (Å): as cut 6.3 × 2.7 × 0.9, relaxed 3.5 × 2.1 × 1.6

Energy released: 22.7 eV, error not measured